**Calculated isomers (gas phase, 298.15 K)**

**C16H25FNO2PS2 (±0.014 eV)**

isomer                                                                relative enthalpy (eV)
C=C[C@@]1(P(C)C)S[C@@H](F)C[C@@H]1/N=C/[C@@H]1SCC[C@@H]2COCO[C@H]21   0.000
C=C[C@@]1(P(C)C)S[C@@H](F)C[C@H]1/N=C/[C@H]1SCC[C@H]2COCO[C@@H]21     0.239
C=C[C@@]1(P(C)C)S[C@@H](F)C[C@@H]1/N=C\[C@@H]1SCC[C@@H]2COCO[C@@H]21  0.259
C=C[C@@]1(P(C)C)S[C@@H](F)C[C@@H]1/N=C\[C@@H]1SCC[C@@H]2COCO[C@H]21   0.263

**C8H9N7O2 (±0.012 eV)**

isomer                          relative enthalpy (eV)
C#Cc1ncc(N(NC/C=N/O)C(N)=O)nn1  0.000
C#Cc1ncc(N(NC/C=N\O)C(N)=O)nn1  0.040

**C11H11F3S2 (±0.03 eV)**

isomer                          relative enthalpy (eV)
CS[C@@]1(C(F)(F)F)SCCc2ccccc21  0.000
C=CCSSCc1ccc(C(F)(F)F)cc1       0.326

**C8H13OP (±0.009 eV)**

isomer               relative enthalpy (eV)
C#CC/C=C/CP(C)(C)=O  0.000
C#CC/C=C\CP(C)(C)=O  0.044

**C9H13N2P (±0.02 eV)**

isomer                       relative enthalpy (eV)
CP(C)C(=N)Cc1ccncc1          0.000
C=CCc1ccnc(P(C)C)n1          0.140
CP(C)[C@@H]1CCc2ccnnc21      0.333
CP(C)c1cc2c(nn1)CCC2         0.354
CP(C)[C@@H]1N[C@H]1c1ccncc1  0.605

**C8H15N (±0.008 eV)**

isomer                   relative enthalpy (eV)
C1CNCC[C@@H]2C[C@@H]2C1  0.000
C1CNCC[C@@H]2C[C@H]2C1   0.296